Geometry of C/C=C/P(C)(C)=O, C5H11OP, computed (isolated molecules, Å, at the energy minimum)

Rotational constants (GHz): 3.681, 1.220, 1.218

18
C/C=C/P(C)(C)=O
C 0.29 -1.02 1.40
P 0.58 0.37 -0.90
C -0.43 -0.11 -2.32
H -0.00 0.33 -3.22
H -1.37 -1.27 2.73
H -1.46 0.22 -2.20
O 1.97 -0.10 -0.96
H -0.30 -2.68 2.61
C -0.33 -1.59 2.63
C -0.32 -0.23 0.52
H 0.84 2.60 -1.74
C 0.41 2.17 -0.83
H -1.36 0.06 0.67
H 0.21 -1.27 3.52
H -0.40 -1.20 -2.41
H 0.96 2.53 0.03
H 1.33 -1.27 1.21
H -0.63 2.47 -0.75